Calculated reaction enthalpies from bond strengths (gas phase, 298.15 K, bond dissociation enthalpies in kJ/mol, machine-learned potential, ±1.9 kJ/mol)

Nc1coc(N)n1 + C (methane) → CN (methylamine) + Nc1ncco1
Broken: N-C in Nc1coc(N)n1 460, C-H in C (methane) 438
Formed: N-C in CN (methylamine) 352, C-H in Nc1ncco1 497
ΔH = 898 - 849 = 49 kJ/mol

Nc1coc(S)n1 + ClCl (chlorine) → Cl (hydrogen chloride) + Nc1nc(S)oc1Cl
Broken: H-C in Nc1coc(S)n1 477, Cl-Cl in ClCl (chlorine) 242
Formed: H-Cl in Cl (hydrogen chloride) 431, C-Cl in Nc1nc(S)oc1Cl 395
ΔH = 719 - 826 = -107 kJ/mol

Nc1cocn1 + S (hydrogen sulfide) → NS + c1cocn1
Broken: N-C in Nc1cocn1 461, S-H in S (hydrogen sulfide) 380
Formed: N-S in NS 279, C-H in c1cocn1 499
ΔH = 841 - 778 = 63 kJ/mol

Nc1nc(C(=O)O)co1 + F (hydrogen fluoride) → O=C(O)c1coc(F)n1 + N (ammonia)
Broken: C-N in Nc1nc(C(=O)O)co1 491, F-H in F (hydrogen fluoride) 570
Formed: C-F in O=C(O)c1coc(F)n1 550, N-H in N (ammonia) 449
ΔH = 1061 - 999 = 62 kJ/mol

Nc1nc(C=O)co1 + OO (hydrogen peroxide) → O (water) + Nc1nc(C(=O)O)co1
Broken: H-C in Nc1nc(C=O)co1 383, O-O in OO (hydrogen peroxide) 210
Formed: H-O in O (water) 496, C-O in Nc1nc(C(=O)O)co1 460
ΔH = 593 - 956 = -363 kJ/mol

Nc1nc(Cl)co1 + Cl (hydrogen chloride) → Clc1coc(Cl)n1 + N (ammonia)
Broken: C-N in Nc1nc(Cl)co1 487, Cl-H in Cl (hydrogen chloride) 431
Formed: C-Cl in Clc1coc(Cl)n1 417, N-H in N (ammonia) 449
ΔH = 918 - 866 = 52 kJ/mol

Nc1nc(O)co1 + [H][H] (hydrogen) → Oc1cocn1 + N (ammonia)
Broken: C-N in Nc1nc(O)co1 484, H-H in [H][H] (hydrogen) 435
Formed: C-H in Oc1cocn1 499, N-H in N (ammonia) 449
ΔH = 919 - 948 = -29 kJ/mol